Computed electron affinities of radicals (gas phase, 298.15 K, ±2 kJ/mol)

radical: anion | electron affinity (kJ/mol)
CN(C)CN=CC[S]: CN(C)CN=CC[S-] | 233
C=CC([O])(CC(F)(F)F)OC: C=CC([O-])(CC(F)(F)F)OC | 295